Conformers of C[Si](C)(C)[C@@H]1O[C@@H](S(C)(=O)=O)[C@@]23CCC[C@@H]2CC[C@H]3S1, calculated (isolated molecules, atoms numbered as in the SMILES, hydrogens last, machine-learned potential, ±0.4 kJ/mol)

{"conformer": "1", "shape": "C1-Si2-C5-O6 64°; O6-C7-S8-C9 33°", "delta_e_kj_per_mol": 0.00}
{"conformer": "2", "shape": "C1-Si2-C5-O6 64°; O6-C7-S8-C9 -68°", "delta_e_kj_per_mol": 2.78}
{"conformer": "3", "shape": "C1-Si2-C5-O6 -175°; O6-C7-S8-C9 -45°", "delta_e_kj_per_mol": 5.46}
{"conformer": "4", "shape": "C1-Si2-C5-O6 -176°; O6-C7-S8-C9 -46°", "delta_e_kj_per_mol": 17.60}